Bond dissociation enthalpies (calculated, isolated molecules, 298.15 K, some bonds left out, ±0.4 kcal/mol):

N#CNCC(=O)O:

bond: radicals formed; bond dissociation enthalpy (kcal/mol)
C-N: [C]#N + [NH]CC(=O)O; 112.1
C-N: N#C[NH] + [CH2]C(=O)O; 72.4
C-C: [CH2]NC#N + O=[C]O; 86.8
C-O: N#CNC[C]=O + [OH] (hydroxyl radical); 110.6
N-H: N#C[N]CC(=O)O + [H] (hydrogen atom); 95.4
C-H: N#CN[CH]C(=O)O + [H] (hydrogen atom); 84.4
O-H: N#CNCC([O])=O + [H] (hydrogen atom); 112.7

NCOC(=O)C(O)F:

C-N: [NH2] (amino radical) + [CH2]OC(=O)C(O)F; 92.0
C-O: NC[O] + O=[C]C(O)F; 101.9
C-C: NCO[C]=O + O[CH]F; 89.6
C-O: NCOC(=O)[CH]F + [OH] (hydroxyl radical); 98.0
C-F: NCOC(=O)[CH]O + [F] (fluorine atom); 102.7
N-H: [NH]COC(=O)C(O)F + [H] (hydrogen atom); 104.3
C-H: N[CH]OC(=O)C(O)F + [H] (hydrogen atom); 97.4
C-H: NCOC(=O)[C](O)F + [H] (hydrogen atom); 91.6
O-H: NCOC(=O)C([O])F + [H] (hydrogen atom); 108.5